**Geometry (computed, isolated molecules, Å, at the energy minimum)**

24
C7H12N2O3
H -0.25 1.80 -0.99
H -1.51 1.48 2.53
H 0.92 3.05 -0.64
N 1.91 0.50 -1.35
H -0.57 -3.63 0.32
O 2.21 0.91 0.88
N 0.38 -1.25 -0.94
C -0.19 -2.44 -1.39
H 1.58 -1.07 -2.62
H 0.58 2.59 1.85
O -0.42 0.01 1.57
C -0.19 2.41 1.10
C 1.34 -0.59 -1.68
H -0.80 3.31 1.04
C 0.47 2.14 -0.24
H 0.09 -0.88 -0.04
C 1.59 1.12 -0.14
C -1.09 1.27 1.55
H -1.81 -3.73 -0.93
H -1.71 -2.30 0.14
O 0.09 -2.93 -2.46
H -1.92 1.14 0.85
C -1.14 -3.06 -0.40
H 0.44 0.15 1.98
SMILES: CC(=O)N/C=N\C(=O)CCCO

20
C6H9FN2O2
C 0.33 2.69 0.84
H 0.62 3.16 -0.10
H 0.64 2.99 2.96
H -0.76 2.73 0.88
H -0.53 -3.35 -3.02
C 0.05 -0.72 -0.09
O -0.41 -3.45 0.12
C 0.95 3.42 2.01
C 0.75 1.25 0.80
H -1.18 -4.64 -1.98
C -1.16 -3.57 -2.15
N 0.19 0.54 -0.29
H 0.29 -1.22 0.84
H -2.17 -3.22 -2.37
H 2.03 3.41 1.95
C -0.63 -2.89 -0.92
N -0.42 -1.52 -1.09
F 0.52 4.74 1.98
O 1.53 0.76 1.59
H -0.62 -1.08 -1.97
SMILES: CC(=O)N/C=N/C(=O)CCF